Enthalpies of isomers (computed, isolated molecules, 298.15 K)

**C18H26N2O2S (±1 kcal/mol)**

isomer                                          enthalpy above the lowest of these (kcal/mol)
CCO[C@@]1([C@@](C)(NC(=O)C2CCCC2)Nc2ccccc2)CS1  22.1
CC(=O)CN(C)c1cc(CCC[C@@H]2CCCS2)cc(C(N)=O)c1    0.0

**C5H8FNO (±0.18 kcal/mol)**

isomer                   enthalpy above the lowest of these (kcal/mol)
C[C@@H]1C(=O)N[C@@H]1CF  1.1
C[C@@H]1C(=O)N[C@H]1CF   0.0

**C9H7NO3 (±0.6 kcal/mol)**

isomer                   enthalpy above the lowest of these (kcal/mol)
N#Cc1cc(C(=O)O)oc1C1CC1  33.6
CC(=O)Oc1cc(C#N)ccc1O    7.2
Oc1cc(Oc2ccccc2)on1      52.0
NC(=O)c1cc2ccc(O)cc2o1   0.0

**C9H14F3NO (±0.2 kcal/mol)**

isomer                              enthalpy above the lowest of these (kcal/mol)
CC(=O)N[C@H]1CC[C@@H](C(F)(F)F)CC1  1.9
CC(=O)N[C@H]1CC[C@H](C(F)(F)F)CC1   0.0